# Calculated reaction thermochemistry (isolated molecules, 298.15 K, machine-learned potential, ±0.6 kcal/mol)

{"reaction": "Cc1cc(N)n[nH]1 + chlorine, ClCl ⇌ Nc1cc(CCl)[nH]n1 + hydrogen chloride, Cl", "type": "chlorination of a saturated carbon", "reaction_enthalpy_kcal_per_mol": -26.1}
{"reaction": "Cc1cc(N)n[nH]1 + nitric acid, O[N+](=O)[O-] ⇌ Cc1[nH]nc(N)c1[N+](=O)[O-] + water, O", "type": "nitration of the aromatic ring with nitric acid", "reaction_enthalpy_kcal_per_mol": -33.6}
{"reaction": "Cc1cc(N)n[nH]1 + chlorine, ClCl ⇌ Cc1[nH]nc(N)c1Cl + hydrogen chloride, Cl", "type": "chlorination of the aromatic ring", "reaction_enthalpy_kcal_per_mol": -27.7}
{"reaction": "Cc1cc(O)n[nH]1 + chlorine, ClCl ⇌ Oc1cc(CCl)[nH]n1 + hydrogen chloride, Cl", "type": "chlorination of a saturated carbon", "reaction_enthalpy_kcal_per_mol": -25.8}
{"reaction": "Cc1cc(O)n[nH]1 + nitric acid, O[N+](=O)[O-] ⇌ Cc1[nH]nc(O)c1[N+](=O)[O-] + water, O", "type": "nitration of the aromatic ring with nitric acid", "reaction_enthalpy_kcal_per_mol": -31.5}
{"reaction": "Cc1cc(O)n[nH]1 + chlorine, ClCl ⇌ Cc1[nH]nc(O)c1Cl + hydrogen chloride, Cl", "type": "chlorination of the aromatic ring", "reaction_enthalpy_kcal_per_mol": -25.7}
{"reaction": "Cc1cc(S)n[nH]1 + chlorine, ClCl ⇌ Sc1cc(CCl)[nH]n1 + hydrogen chloride, Cl", "type": "chlorination of a saturated carbon", "reaction_enthalpy_kcal_per_mol": -25.7}
{"reaction": "Cc1cc(S)n[nH]1 + nitric acid, O[N+](=O)[O-] ⇌ Cc1[nH]nc(S)c1[N+](=O)[O-] + water, O", "type": "nitration of the aromatic ring with nitric acid", "reaction_enthalpy_kcal_per_mol": -29.6}
{"reaction": "Cc1cc(S)n[nH]1 + chlorine, ClCl ⇌ Cc1[nH]nc(S)c1Cl + hydrogen chloride, Cl", "type": "chlorination of the aromatic ring", "reaction_enthalpy_kcal_per_mol": -26.8}
{"reaction": "Clc1cc(Br)[nH]n1 + nitric acid, O[N+](=O)[O-] ⇌ O=[N+]([O-])c1c(Cl)n[nH]c1Br + water, O", "type": "nitration of the aromatic ring with nitric acid", "reaction_enthalpy_kcal_per_mol": -21.0}
{"reaction": "Clc1cc(Br)[nH]n1 + hydrogen chloride, Cl ⇌ Clc1cc(Cl)[nH]n1 + hydrogen bromide, Br", "type": "exchange of bromine for chlorine", "reaction_enthalpy_kcal_per_mol": 1.2}
{"reaction": "Clc1cc(Br)[nH]n1 + chlorine, ClCl ⇌ Clc1n[nH]c(Br)c1Cl + hydrogen chloride, Cl", "type": "chlorination of the aromatic ring", "reaction_enthalpy_kcal_per_mol": -24.5}
{"reaction": "Clc1cc(Br)n[nH]1 + chlorine, ClCl ⇌ Clc1[nH]nc(Br)c1Cl + hydrogen chloride, Cl", "type": "chlorination of the aromatic ring", "reaction_enthalpy_kcal_per_mol": -24.4}
{"reaction": "Clc1cc(Br)n[nH]1 + nitric acid, O[N+](=O)[O-] ⇌ O=[N+]([O-])c1c(Br)n[nH]c1Cl + water, O", "type": "nitration of the aromatic ring with nitric acid", "reaction_enthalpy_kcal_per_mol": -20.8}
{"reaction": "Clc1cc(Br)n[nH]1 + hydrogen chloride, Cl ⇌ Clc1cc(Cl)[nH]n1 + hydrogen bromide, Br", "type": "exchange of bromine for chlorine", "reaction_enthalpy_kcal_per_mol": 0.9}
{"reaction": "Clc1cc(C2CC2)n[nH]1 + chlorine, ClCl ⇌ Clc1cc(C2CC2Cl)n[nH]1 + hydrogen chloride, Cl", "type": "chlorination of a saturated carbon", "reaction_enthalpy_kcal_per_mol": -28.5}
{"reaction": "Clc1cc(C2CC2)n[nH]1 + chlorine, ClCl ⇌ Clc1[nH]nc(C2CC2)c1Cl + hydrogen chloride, Cl", "type": "chlorination of the aromatic ring", "reaction_enthalpy_kcal_per_mol": -25.0}
{"reaction": "Clc1cc(C2CC2)n[nH]1 + nitric acid, O[N+](=O)[O-] ⇌ O=[N+]([O-])c1c(C2CC2)n[nH]c1Cl + water, O", "type": "nitration of the aromatic ring with nitric acid", "reaction_enthalpy_kcal_per_mol": -25.0}
{"reaction": "Clc1cc(C2CC2)n[nH]1 + hydrogen, [H][H] ⇌ CC(C)c1cc(Cl)[nH]n1", "type": "opening of the three-membered ring with hydrogen", "reaction_enthalpy_kcal_per_mol": -37.0}
{"reaction": "Clc1cc(C2CC2)n[nH]1 + chlorine, ClCl ⇌ Clc1cc(C2(Cl)CC2)n[nH]1 + hydrogen chloride, Cl", "type": "chlorination of a saturated carbon", "reaction_enthalpy_kcal_per_mol": -28.4}
{"reaction": "Clc1cc(C2CC2)n[nH]1 + hydrogen, [H][H] ⇌ CCCc1cc(Cl)[nH]n1", "type": "opening of the three-membered ring with hydrogen", "reaction_enthalpy_kcal_per_mol": -35.8}
{"reaction": "Clc1cc(Cl)[nH]n1 + chlorine, ClCl ⇌ Clc1n[nH]c(Cl)c1Cl + hydrogen chloride, Cl", "type": "chlorination of the aromatic ring", "reaction_enthalpy_kcal_per_mol": -24.3}
{"reaction": "Clc1cc(Cl)[nH]n1 + nitric acid, O[N+](=O)[O-] ⇌ O=[N+]([O-])c1c(Cl)n[nH]c1Cl + water, O", "type": "nitration of the aromatic ring with nitric acid", "reaction_enthalpy_kcal_per_mol": -20.7}
{"reaction": "FC(F)(F)c1cc(-c2ccccc2)n[nH]1 + chlorine, ClCl ⇌ FC(F)(F)c1cc(-c2ccc(Cl)cc2)n[nH]1 + hydrogen chloride, Cl", "type": "chlorination of the aromatic ring", "reaction_enthalpy_kcal_per_mol": -29.4}
{"reaction": "FC(F)(F)c1cc(-c2ccccc2)n[nH]1 + nitric acid, O[N+](=O)[O-] ⇌ O=[N+]([O-])c1c(-c2ccccc2)n[nH]c1C(F)(F)F + water, O", "type": "nitration of the aromatic ring with nitric acid", "reaction_enthalpy_kcal_per_mol": -20.4}
{"reaction": "FC(F)(F)c1cc(-c2ccccc2)n[nH]1 + chlorine, ClCl ⇌ FC(F)(F)c1cc(-c2ccccc2Cl)n[nH]1 + hydrogen chloride, Cl", "type": "chlorination of the aromatic ring", "reaction_enthalpy_kcal_per_mol": -27.5}
{"reaction": "FC(F)(F)c1cc(-c2ccccc2)n[nH]1 + methane, C ⇌ Cc1cc(-c2ccccc2)n[nH]1 + fluoroform, FC(F)F", "type": "exchange of groups with methane", "reaction_enthalpy_kcal_per_mol": 1.3}
{"reaction": "FC(F)(F)c1cc(-c2ccccc2)n[nH]1 + nitric acid, O[N+](=O)[O-] ⇌ O=[N+]([O-])c1ccc(-c2cc(C(F)(F)F)[nH]n2)cc1 + water, O", "type": "nitration of the aromatic ring with nitric acid", "reaction_enthalpy_kcal_per_mol": -30.4}
{"reaction": "FC(F)(F)c1cc(Br)n[nH]1 + chlorine, ClCl ⇌ FC(F)(F)c1[nH]nc(Br)c1Cl + hydrogen chloride, Cl", "type": "chlorination of the aromatic ring", "reaction_enthalpy_kcal_per_mol": -23.9}
{"reaction": "FC(F)(F)c1cc(Br)n[nH]1 + hydrogen chloride, Cl ⇌ FC(F)(F)c1cc(Cl)n[nH]1 + hydrogen bromide, Br", "type": "exchange of bromine for chlorine", "reaction_enthalpy_kcal_per_mol": 0.9}
{"reaction": "FC(F)(F)c1cc(Br)n[nH]1 + nitric acid, O[N+](=O)[O-] ⇌ O=[N+]([O-])c1c(Br)n[nH]c1C(F)(F)F + water, O", "type": "nitration of the aromatic ring with nitric acid", "reaction_enthalpy_kcal_per_mol": -19.8}
{"reaction": "FC(F)(F)c1cc(Br)n[nH]1 + methane, C ⇌ Cc1cc(Br)n[nH]1 + fluoroform, FC(F)F", "type": "exchange of groups with methane", "reaction_enthalpy_kcal_per_mol": 0.1}
{"reaction": "FC(F)(F)c1cc(C(F)(F)F)[nH]n1 + chlorine, ClCl ⇌ FC(F)(F)c1n[nH]c(C(F)(F)F)c1Cl + hydrogen chloride, Cl", "type": "chlorination of the aromatic ring", "reaction_enthalpy_kcal_per_mol": -22.7}
{"reaction": "FC(F)(F)c1cc(C(F)(F)F)[nH]n1 + nitric acid, O[N+](=O)[O-] ⇌ O=[N+]([O-])c1c(C(F)(F)F)n[nH]c1C(F)(F)F + water, O", "type": "nitration of the aromatic ring with nitric acid", "reaction_enthalpy_kcal_per_mol": -18.3}
{"reaction": "FC(F)(F)c1cc(C(F)(F)F)[nH]n1 + methane, C ⇌ Cc1cc(C(F)(F)F)n[nH]1 + fluoroform, FC(F)F", "type": "exchange of groups with methane", "reaction_enthalpy_kcal_per_mol": -0.4}